**Reaction thermochemistry (computed, isolated molecules, 298.15 K, ±3 kJ/mol)**

| reaction | type | heat of reaction (kJ/mol) | ΔG (kJ/mol) |
| --- | --- | --- | --- |
| CP(CF)C1CCCN1 + ClCl -> CP(CF)C1NCCC1Cl + Cl | chlorination of a saturated carbon | -133.5 | -130.3 |
| CP(CF)C1CCCN1 + ClCl -> FCP(CCl)C1CCCN1 + Cl | chlorination of a saturated carbon | -107.6 | -106.4 |